Calculated conformers (gas phase, atoms numbered as in the SMILES, hydrogens last, machine-learned potential, ±0.4 kJ/mol)

C#CC[C@@H](F)S:

conformer	shape	ΔE (kJ/mol)
1	C2-C3-C4-F5 -67°; C3-C4-S6-H11 -47°	0.00
2	C2-C3-C4-F5 171°; C3-C4-S6-H11 -46°	3.09
3	C2-C3-C4-F5 169°; C3-C4-S6-H11 170°	3.20
4	C2-C3-C4-F5 61°; C3-C4-S6-H11 -49°	3.56
5	C2-C3-C4-F5 62°; C3-C4-S6-H11 170°	4.12

11
C#CC[C@@H](F)S conformer 1, 0.00 kJ/mol
C 2.0733 -0.9175 -0.2177
C 0.9258 -0.7835 0.1230
C -0.4701 -0.6073 0.5100
C -1.0061 0.7865 0.2103
F -0.3578 1.6880 1.0349
S -0.8925 1.2802 -1.5092
H 3.0867 -1.0445 -0.5069
H -1.0915 -1.3334 -0.0131
H -0.5779 -0.7805 1.5814
H -2.0666 0.8298 0.4561
H 0.3766 0.8821 -1.6688

11
C#CC[C@@H](F)S conformer 2, 3.09 kJ/mol
C 0.6072 1.8482 -1.4795
C -0.0091 1.1089 -0.7560
C -0.7402 0.2247 0.1435
C 0.1818 -0.6446 0.9862
F -0.6115 -1.2757 1.9302
S 1.1478 -1.8364 0.0591
H 1.1492 2.4955 -2.1231
H -1.3498 0.8154 0.8280
H -1.4156 -0.4211 -0.4192
H 0.9087 -0.0344 1.5212
H 0.1317 -2.2804 -0.6903

11
C#CC[C@@H](F)S conformer 3, 3.20 kJ/mol
C 0.1072 -0.1369 -2.4949
C 0.3568 -0.3641 -1.3392
C 0.6440 -0.6433 0.0632
C -0.3566 0.0075 1.0072
F -0.1428 -0.5218 2.2685
S -0.1300 1.7902 1.0186
H -0.1049 0.0654 -3.5151
H 0.6041 -1.7173 0.2440
H 1.6486 -0.3057 0.3219
H -1.3785 -0.2337 0.7251
H -1.2477 2.0595 1.7006

11
C#CC[C@@H](F)S conformer 4, 3.56 kJ/mol
C -2.3054 0.9949 0.7233
C -1.1508 0.6659 0.6305
C 0.2408 0.2422 0.5007
C 0.4272 -0.7454 -0.6407
F 0.0591 -0.1293 -1.8194
S 2.1014 -1.3886 -0.7508
H -3.3207 1.2946 0.7989
H 0.8791 1.1078 0.3172
H 0.5771 -0.2285 1.4233
H -0.2151 -1.6159 -0.5110
H 2.7072 -0.1977 -0.6721

CC(=O)C[Si](C)(C)N1CC[C@@H]2NCSC[C@@H]21:

conformer	shape	ΔE (kJ/mol)
1	C1-C2-C4-Si5 88°; C2-C4-Si5-C6 167°; C4-Si5-N8-C9 -54°	0.00
2	C1-C2-C4-Si5 92°; C2-C4-Si5-C6 -180°; C4-Si5-N8-C9 43°	0.90
3	C1-C2-C4-Si5 -100°; C2-C4-Si5-C6 -67°; C4-Si5-N8-C9 -78°	0.94
4	C1-C2-C4-Si5 85°; C2-C4-Si5-C6 34°; C4-Si5-N8-C9 153°	3.01
5	C1-C2-C4-Si5 101°; C2-C4-Si5-C6 -54°; C4-Si5-N8-C9 46°	3.87

CC(=O)C[Si](C)(C)N1CC[C@@H]2NCSC[C@H]21:

conformer	shape	ΔE (kJ/mol)
1	C1-C2-C4-Si5 -101°; C2-C4-Si5-C6 177°; C4-Si5-N8-C9 95°; C10 on C11 equatorial; N8 on C16 equatorial	0.00
2	C1-C2-C4-Si5 90°; C2-C4-Si5-C6 171°; C4-Si5-N8-C9 -62°; C10 on C11 equatorial; N8 on C16 equatorial	3.88
3	C1-C2-C4-Si5 102°; C2-C4-Si5-C6 70°; C4-Si5-N8-C9 -115°; C10 on C11 equatorial; N8 on C16 equatorial	5.79
4	C1-C2-C4-Si5 101°; C2-C4-Si5-C6 69°; C4-Si5-N8-C9 67°; C10 on C11 equatorial; N8 on C16 equatorial	6.03
5	C1-C2-C4-Si5 99°; C2-C4-Si5-C6 64°; C4-Si5-N8-C9 99°; C10 on C11 equatorial; N8 on C16 equatorial	6.83

CN(C)[C@@H]1C[C@@H](SCBr)N[C@@H]2CCNC[C@H]12:

conformer	shape	ΔE (kJ/mol)
1	C1-N2-C4-C5 35°; C5-C6-S7-C8 -82°; C6-S7-C8-Br9 -69°; N2 on C4 equatorial; S7 on C6 axial; C12 on C11 equatorial; C15 on C16 axial; N10 on C11 axial; C4 on C16 equatorial	0.00
2	C1-N2-C4-C5 -56°; C5-C6-S7-C8 -169°; C6-S7-C8-Br9 180°; N2 on C4 equatorial; S7 on C6 axial; C12 on C11 equatorial; C15 on C16 axial; N10 on C11 axial; C4 on C16 equatorial	2.70
3	C1-N2-C4-C5 -55°; C5-C6-S7-C8 42°; C6-S7-C8-Br9 -84°; N2 on C4 equatorial; S7 on C6 axial; C12 on C11 equatorial; C15 on C16 axial; N10 on C11 axial; C4 on C16 equatorial	6.64
4	C1-N2-C4-C5 -178°; C5-C6-S7-C8 -65°; C6-S7-C8-Br9 91°; N2 on C4 equatorial; S7 on C6 axial; C12 on C11 equatorial; C15 on C16 axial; N10 on C11 axial; C4 on C16 equatorial	6.72
5	C1-N2-C4-C5 36°; C5-C6-S7-C8 -74°; C6-S7-C8-Br9 -169°; N2 on C4 equatorial; S7 on C6 axial; C12 on C11 equatorial; C15 on C16 axial; N10 on C11 axial; C4 on C16 equatorial	13.90